**Conformers of CS[C@H]1CCC[C@@H]2CCCC[C@@H]21, computed (gas phase, atoms numbered as in the SMILES, hydrogens last, from a machine-learned potential, ±0.1 kcal/mol)**

{"conformer": "1", "shape": "C1-S2-C3-C4 160°; S2 on C3 axial; C8 on C7 equatorial; C11 on C12 axial; C6 on C7 axial; C3 on C12 equatorial", "relative_energy_kcal_per_mol": 0.00}
{"conformer": "2", "shape": "C1-S2-C3-C4 72°; S2 on C3 axial; C8 on C7 equatorial; C11 on C12 axial; C6 on C7 axial; C3 on C12 equatorial", "relative_energy_kcal_per_mol": 0.06}
{"conformer": "3", "shape": "C1-S2-C3-C4 73°", "relative_energy_kcal_per_mol": 4.61}
{"conformer": "4", "shape": "C1-S2-C3-C4 167°", "relative_energy_kcal_per_mol": 4.66}
{"conformer": "5", "shape": "C1-S2-C3-C4 69°", "relative_energy_kcal_per_mol": 5.49}